Geometry of CP(C)[C@@H]1CSC[C@@H]2CCN[C@]21SCc1cccc(F)c1, C16H23FNPS2 (computed, isolated molecules, Å, at the energy minimum):

44
CP(C)[C@@H]1CSC[C@@H]2CCN[C@]21SCc1cccc(F)c1 C16H23FNPS2
H 0.8734 -0.2511 -3.2258
C 1.7836 2.4991 -2.8079
H 1.2064 1.0177 2.9440
C -1.8266 -1.6068 0.2767
C -0.3212 1.4657 -1.2366
F 0.2541 -3.8976 3.5986
H -0.1486 -1.3600 3.4332
C -3.1232 1.9501 0.0282
N -0.7663 -0.8580 -0.4267
H -0.2977 3.5689 -1.7563
H -2.9592 2.1905 1.0783
H -2.0864 -2.4877 -0.3077
C 2.3668 -1.3952 1.1504
H -3.1944 -0.3821 1.4478
H -0.7551 1.1652 -2.1982
C 0.6437 -1.7313 2.7977
H -3.9184 -1.0056 -0.0350
C -2.5104 0.6198 -0.3478
C 1.0665 0.6017 1.9445
H 1.7468 1.1141 1.2698
H 2.1332 -4.6807 2.0188
H 3.4331 -3.1522 0.5302
H 2.7504 2.2817 -3.2616
C -3.0006 -0.6178 0.4027
C 0.9492 -3.0773 2.7929
H 1.5334 -1.1209 -1.8348
H -4.1984 1.9400 -0.1511
C 1.6366 -0.2288 -2.4468
H 1.0095 2.4101 -3.5731
H -2.6787 0.4629 -1.4163
H -1.4996 -1.9369 1.2646
H 2.6228 -0.2488 -2.9127
S -0.6478 1.0805 1.5793
H 2.9258 -0.7282 0.5076
H 0.1529 -1.1717 -0.1454
C 1.9377 -3.6196 1.9883
P 1.5311 1.3036 -1.4335
C 1.3584 -0.8734 1.9604
C -0.9788 0.5487 -0.1893
C 2.6510 -2.7588 1.1639
H -0.2927 3.2571 -0.0182
C -0.6972 2.9268 -0.9736
H 1.8134 3.5223 -2.4402
S -2.4784 3.2641 -1.0393

Rotational constants (GHz): 0.393, 0.186, 0.149